# Bond strengths of C#CCOC(=O)CS (computed, gas phase, 298.15 K, ±0.5 kcal/mol)

bond: radicals formed, bond dissociation enthalpy (kcal/mol)
C-C: [C]#C + [CH2]OC(=O)CS, 121.1
C-O: C#C[CH2] + [O]C(=O)CS, 74.6
C-O: C#CC[O] + O=[C]CS, 99.0
C-C: C#CCO[C]=O + [CH2]S, 85.7
C-S: C#CCOC([CH2])=O + [SH], 68.9
C-H: [C]#CCOC(=O)CS + [H], 133.9
C-H: C#C[CH]OC(=O)CS + [H], 87.7
C-H: C#CCOC(=O)[CH]S + [H], 83.9
S-H: C#CCOC(=O)C[S] + [H], 87.8